**Proton affinities of CN(C)CC(=O)CBr (calculated, isolated molecules, 298.15 K, ±0.02 eV)**

| ion formed | atom | proton affinity (eV) |
| --- | --- | --- |
| C[NH+](C)CC(=O)CBr | N | 9.841 |